## Computed isomers (isolated molecules, 298.15 K)

### C12H14O (±0.01 eV)

isomer,relative enthalpy (eV)
CC(=O)/C(C)=C\Cc1ccccc1,0.106
CC(=O)/C(C)=C/Cc1ccccc1,0.000

### C10H8BrN (±0.01 eV)

isomer,relative enthalpy (eV)
N#Cc1cccc(/C=C\CBr)c1,0.052
N#Cc1cccc(/C=C/CBr)c1,0.000

### C10H15N (±0.009 eV)

isomer,relative enthalpy (eV)
N#C[C@@H]1CCCC[C@@H]1C1CC1,0.014
N#C[C@@H]1CCCC[C@H]1C1CC1,0.000

### C7H6O2 (±0.018 eV)

isomer,relative enthalpy (eV)
C#Cc1ccc(OC)o1,3.571
C=Cc1cocc1C=O,2.202
C=Cc1ccc(C=O)o1,1.988
C=Cc1cc(=O)cco1,1.919
O=Cc1cccc(O)c1,0.841
O=Cc1ccc(O)cc1,0.816
O=Cc1ccccc1O,0.580
benzoic acid (O=C(O)c1ccccc1),0.000

### C12H11NS (±0.03 eV)

isomer,relative enthalpy (eV)
C=CS[C@@H](C=C)c1ccc(C#N)cc1,1.208
C=CCS/C=C/c1ccc(C#N)cc1,1.005
C=C(/C=C/SC)c1ccc(C#N)cc1,0.878
C=C(/C=C/c1ccc(C#N)cc1)SC,0.835
C=C(C)CC(=S)c1ccc(C#N)cc1,0.799
N=C(Cc1ccccc1)c1cccs1,0.000

### C16H23N5O2S (±0.015 eV)

isomer,relative enthalpy (eV)
COC(=O)c1ccc(CN[C@@H]2[C@@H]3CCN[C@]34CNCC[C@]24S)nn1,1.429
COC(=O)c1ccc(CN[C@@H]2[C@@H]3CCN[C@@]34CNCC[C@]24S)nn1,0.544
COC(=O)c1ccc(CN[C@@H]2[C@@H]3CCN[C@@]34CNCC[C@@]24S)nn1,0.000